## Calculated conformers of CC(=O)O[C@@H](Br)CCC1CCC1 (isolated molecules, atoms numbered as in the SMILES, hydrogens last, from a machine-learned potential, ±0.004 eV)

conformer	shape	ΔE (eV)
1	C1-C2-O4-C5 -176°; C2-O4-C5-Br6 86°; O4-C5-C7-C8 65°; C5-C7-C8-C9 -180°; C7-C8-C9-C10 172°	0.000
2	C1-C2-O4-C5 -175°; C2-O4-C5-Br6 88°; O4-C5-C7-C8 61°; C5-C7-C8-C9 57°; C7-C8-C9-C10 60°	0.000
3	C1-C2-O4-C5 -178°; C2-O4-C5-Br6 84°; O4-C5-C7-C8 60°; C5-C7-C8-C9 59°; C7-C8-C9-C10 -82°	0.000
4	C1-C2-O4-C5 -176°; C2-O4-C5-Br6 84°; O4-C5-C7-C8 174°; C5-C7-C8-C9 -175°; C7-C8-C9-C10 66°	0.006
5	C1-C2-O4-C5 -177°; C2-O4-C5-Br6 86°; O4-C5-C7-C8 74°; C5-C7-C8-C9 -68°; C7-C8-C9-C10 -58°	0.046